**Effects of one substituent, calculated (isolated molecules, 298.15 K, ±0.5 kcal/mol)**

Bond dissociation enthalpy:

| substituent | molecule | product | bond dissociation enthalpy (kcal/mol) |
| --- | --- | --- | --- |
| carboxy | COC(=O)CC(OC)(OC)C(=O)O | CO[C](CC(=O)OC)C(=O)O + C[O] | 78.6 |
| silyl | COC(=O)CC([SiH3])(OC)OC | CO[C]([SiH3])CC(=O)OC + C[O] | 80.1 |
| 2-hydroxyethyl | COC(=O)CC(CCO)(OC)OC | CO[C](CCO)CC(=O)OC + C[O] | 87.8 |
| methoxymethyl | COCC(CC(=O)OC)(OC)OC | COC[C](CC(=O)OC)OC + C[O] | 88.2 |
| methyl | COC(=O)CC(C)(OC)OC | CO[C](C)CC(=O)OC + C[O] | 88.9 |
| H | COC(=O)CC(OC)OC | CO[CH]CC(=O)OC + C[O] | 89.1 |
| hydroxy | COC(=O)CC(O)(OC)OC | CO[C](O)CC(=O)OC + C[O] | 91.3 |

Deprotonation enthalpy:

| substituent | molecule | product | deprotonation enthalpy (kcal/mol) |
| --- | --- | --- | --- |
| acetamido | CC(=O)NC(O)C(=O)OCC(=O)O | CC(=O)NC([O-])C(=O)OCC(=O)O | 341.5 |
| hydroxy | O=C(O)COC(=O)C(O)O | O=C(O)COC(=O)C([O-])O | 345.1 |
| amino | NC(O)C(=O)OCC(=O)O | NC([O-])C(=O)OCC(=O)O | 347.0 |
| trifluoromethyl | O=C(O)COC(=O)C(O)C(F)(F)F | O=C(O)COC(=O)C([O-])C(F)(F)F | 347.3 |
| acetyl | CC(=O)C(O)C(=O)OCC(=O)O | CC(=O)C([O-])C(=O)OCC(=O)O | 347.7 |
| methoxycarbonyl | COC(=O)C(O)C(=O)OCC(=O)O | COC(=O)C([O-])C(=O)OCC(=O)O | 349.2 |
| benzyl | O=C(O)COC(=O)C(O)Cc1ccccc1 | O=C(O)COC(=O)C([O-])Cc1ccccc1 | 354.2 |
| vinyl | C=CC(O)C(=O)OCC(=O)O | C=CC([O-])C(=O)OCC(=O)O | 355.0 |
| aminomethyl | NCC(O)C(=O)OCC(=O)O | NCC([O-])C(=O)OCC(=O)O | 356.8 |
| isopropyl | CC(C)C(O)C(=O)OCC(=O)O | CC(C)C([O-])C(=O)OCC(=O)O | 358.0 |
| cyclopropyl | O=C(O)COC(=O)C(O)C1CC1 | O=C(O)COC(=O)C([O-])C1CC1 | 359.2 |
| tert-butyl | CC(C)(C)C(O)C(=O)OCC(=O)O | CC(C)(C)C([O-])C(=O)OCC(=O)O | 365.2 |

Proton affinity:

| substituent | molecule | product | proton affinity (kcal/mol) |
| --- | --- | --- | --- |
| chloro | NCN1CCC(Cl)CC1 | NC[NH+]1CCC(Cl)CC1 | 231.8 |
| bromo | NCN1CCC(Br)CC1 | NC[NH+]1CCC(Br)CC1 | 232.1 |
| ethynyl | C#CC1CCN(CN)CC1 | C#CC1CC[NH+](CN)CC1 | 234.9 |
| vinyl | C=CC1CCN(CN)CC1 | C=CC1CC[NH+](CN)CC1 | 234.9 |
| amino | NCN1CCC(N)CC1 | NC[NH+]1CCC(N)CC1 | 235.3 |
| dimethylamino | CN(C)C1CCN(CN)CC1 | CN(C)C1CC[NH+](CN)CC1 | 236.0 |
| hydroxy | NCN1CCC(O)CC1 | NC[NH+]1CCC(O)CC1 | 236.0 |
| ethyl | CCC1CCN(CN)CC1 | CCC1CC[NH+](CN)CC1 | 236.3 |
| acetoxy | CC(=O)OC1CCN(CN)CC1 | CC(=O)OC1CC[NH+](CN)CC1 | 236.3 |
| cyclopropyl | NCN1CCC(C2CC2)CC1 | NC[NH+]1CCC(C2CC2)CC1 | 236.5 |
| tert-butyl | CC(C)(C)C1CCN(CN)CC1 | CC(C)(C)C1CC[NH+](CN)CC1 | 236.9 |
| hydroxymethyl | NCN1CCC(CO)CC1 | NC[NH+]1CCC(CO)CC1 | 237.8 |